Geometry, computed (gas phase, Å, at the energy minimum)

32
C12H19N
H 0.7965 -1.8457 2.0075
H -4.0918 -0.9065 0.9200
C -0.7510 -0.1330 -0.5664
C -0.8502 -0.4942 -2.0733
C -3.1406 -0.6849 0.5032
C -2.0511 -0.4378 0.0453
H 2.3603 -0.0732 2.0228
H 1.8445 1.8062 0.7858
C -0.2728 1.9124 0.9926
H -0.5927 -0.7893 1.9994
H 3.3076 -1.8145 -1.5618
H 2.1443 0.0533 -0.5557
H 1.1457 0.2442 3.2305
C -0.4718 1.3718 -0.4225
H 0.4110 1.6152 -1.0223
H 1.8913 -2.9329 -1.1632
H -1.7881 1.1238 -2.9022
H 0.1004 -0.2407 -2.5424
H -0.0238 -2.0719 -0.1130
N -1.9175 0.1237 -2.8378
C 2.3256 -1.9418 -1.1291
C 0.4192 -0.9025 1.6073
H -1.3133 1.8950 -0.8800
H -0.9621 -1.5775 -2.1485
C 1.6719 -0.9229 -0.5717
C 1.3143 0.2106 2.1525
H -2.8088 -0.0336 -2.3842
C 0.3255 -1.0529 0.0794
H 1.3288 2.3448 2.3566
H -0.3985 2.9957 0.9476
C 1.1093 1.6183 1.5727
H -1.0623 1.5409 1.6508
SMILES: C#C[C@@]1(CN)CCCCC[C@@H]1C=C

29
C14H13NO
C 2.9014 0.0493 0.5396
H -0.9457 0.1911 0.6168
C 2.2656 0.6356 1.6202
C -1.5269 -2.0245 -3.7304
C 0.7782 -0.4153 -0.4978
C 0.8666 0.7074 1.6580
C 2.1700 -0.4783 -0.5213
C 0.1352 0.1796 0.5922
C -1.4337 2.6290 3.8250
H -2.7684 -0.2892 -3.4937
H -1.4368 0.6420 -1.6413
C -1.1240 1.6745 2.7070
O -0.5992 3.0644 4.5796
H 2.8419 1.0383 2.4430
H 2.6777 -0.9110 -1.3716
H -2.4909 2.9286 3.9095
H 1.2059 -2.7146 -1.8482
H -1.8219 0.8329 2.7827
H 0.8093 1.8399 3.3581
C 0.3436 -2.1763 -2.2175
H -0.1094 -3.6368 -3.7176
H -2.1044 -2.4283 -4.5496
H -1.3763 2.1954 1.7698
C -0.0212 -0.9709 -1.6119
C -0.4026 -2.6992 -3.2666
C -1.9010 -0.8250 -3.1343
N 0.2406 1.2545 2.7666
H 3.9817 0.0110 0.5173
C -1.1552 -0.3043 -2.0836
SMILES: O=CCNc1cccc(-c2ccccc2)c1